Reaction thermochemistry, calculated (isolated molecules, 298.15 K, from a machine-learned potential, ±0.6 kcal/mol)

reaction: type, reaction enthalpy (kcal/mol), Gibbs energy of reaction (kcal/mol), log10 K
C=CCCCCCCCl + Cl ⇌ C=CCCCCCC + ClCl: reverse of the chlorination of a saturated carbon, 28.9, 28.2, -20.7